Relaxed molecules: calculated positions (Å); atoms in the order of the SMILES, hydrogens last

atom x y z
C1 1.492 -3.037 -0.729
C2 1.623 -1.577 -0.320
C3 0.285 -0.852 -0.324
C4 0.406 0.605 0.092
C5 -0.915 1.351 0.100
C6 -0.745 2.825 0.424
N7 -1.776 0.691 1.118
N8 -2.944 1.081 1.110
N9 -4.040 1.369 1.184
H10 0.830 -3.571 -0.047
H11 1.073 -3.123 -1.732
H12 2.457 -3.542 -0.724
H13 2.062 -1.513 0.679
H14 2.315 -1.065 -0.994
H15 -0.410 -1.362 0.347
H16 -0.152 -0.906 -1.326
H17 1.083 1.128 -0.588
H18 0.844 0.672 1.092
H19 -1.396 1.240 -0.877
H20 -0.132 3.308 -0.337
H21 -1.706 3.336 0.459
H22 -0.255 2.941 1.390

SMILES: CCCC[C@H](C)N=[N+]=[N-]

---

atom x y z
C1 0.944 3.576 -0.447
C2 0.691 2.660 0.484
C3 0.714 1.205 0.189
O4 -0.333 0.588 0.862
C5 -0.755 -0.656 0.445
C6 -1.894 -1.128 1.092
C7 -2.414 -2.365 0.747
C8 -1.804 -3.136 -0.241
C9 -0.671 -2.655 -0.876
C10 -0.131 -1.413 -0.539
S11 2.305 0.448 0.854
C12 3.325 1.108 -0.313
N13 4.004 1.569 -1.136
H14 1.161 3.296 -1.469
H15 0.953 4.628 -0.205
H16 0.489 2.926 1.513
H17 0.704 1.007 -0.882
H18 -2.354 -0.513 1.851
H19 -3.299 -2.727 1.250
H20 -2.211 -4.100 -0.507
H21 -0.184 -3.245 -1.639
H22 0.766 -1.074 -1.031

SMILES: C=C[C@H](Oc1ccccc1)SC#N

---

atom x y z
N1 3.368 0.793 1.442
C2 2.506 0.221 0.928
C3 1.446 -0.539 0.269
O4 0.285 0.294 0.230
C5 -0.768 -0.293 -0.384
O6 -0.738 -1.395 -0.847
C7 -1.928 0.673 -0.367
Cl8 -3.362 -0.003 -1.127
H9 1.751 -0.811 -0.739
H10 1.237 -1.452 0.824
H11 -1.640 1.580 -0.892
H12 -2.159 0.930 0.663

SMILES: N#CCOC(=O)CCl

---

atom x y z
C1 0.930 -0.939 3.663
C2 0.898 -0.666 2.186
C3 0.643 0.617 1.701
C4 0.637 0.879 0.337
C5 0.891 -0.139 -0.580
C6 0.845 0.128 -2.065
C7 -0.543 -0.134 -2.595
O8 -0.928 -1.110 -3.157
O9 -1.331 0.957 -2.280
N10 -2.661 0.779 -2.653
C11 -3.387 1.751 -2.292
Br12 -2.834 3.282 -1.352
C13 1.141 -1.423 -0.103
C14 1.144 -1.681 1.263
H15 1.924 -0.751 4.071
H16 0.675 -1.975 3.875
H17 0.229 -0.297 4.195
H18 0.442 1.419 2.399
H19 0.423 1.878 -0.020
H20 1.115 1.161 -2.272
H21 1.519 -0.536 -2.599
H22 -4.436 1.713 -2.538
H23 1.328 -2.227 -0.803
H24 1.337 -2.685 1.616

SMILES: Cc1ccc(CC(=O)O/N=C\Br)cc1